Calculated enthalpies of isomers of C7H17NO3 (gas phase, 298.15 K, from a machine-learned potential, ±0.5 kcal/mol)

isomer,ΔH relative to the lowest isomer listed (kcal/mol)
COCC(CCN)(OC)OC,11.0
CN(C)COCOCCCO,6.6
COC(CCN)(CCO)OC,0.0